## Computed electron affinities of radicals (gas phase, 298.15 K, machine-learned potential, ±0.6 kcal/mol)

| radical | anion | electron affinity (kcal/mol) |
| --- | --- | --- |
| [CH2]S(=O)(=O)c1cccc2cc(N(C)C)[nH]c12 | [CH2-]S(=O)(=O)c1cccc2cc(N(C)C)[nH]c12 | 55.8 |
| CN(C)C1=Cc2cccc(S(C)(=O)=O)c2[N]1 | CN(C)c1cc2cccc(S(C)(=O)=O)c2[n-]1 | 62.3 |
| [CH2]C(=O)Oc1cc2cccc(F)c2[nH]1 | [CH2-]C(=O)Oc1cc2cccc(F)c2[nH]1 | 62.6 |
| CC(=O)OC1=Cc2cccc(F)c2[N]1 | CC(=O)Oc1cc2cccc(F)c2[n-]1 | 68.9 |